# Calculated electron affinities of radicals (gas phase, 298.15 K, from a machine-learned potential, ±0.5 kcal/mol)

radical	anion	electron affinity (kcal/mol)
C#CC1=CC(C(C)C)=N[N]1	C#Cc1cc(C(C)C)n[n-]1	70.1
[C]#Cc1cc(C(C)C)n[nH]1	[C-]#Cc1cc(C(C)C)n[nH]1	76.8